Reaction energies, calculated (gas phase, 298.15 K, ±0.5 kcal/mol):

reaction	heat of reaction (kcal/mol)	Gibbs energy of reaction (kcal/mol)	log10 K
COC=C(C)O + Cl → COC(Cl)C(C)O	-14.1	-2.9	2.2
COCC(C)=CCN + [H][H] → COCC(C)CCN	-28.6	-18.9	13.8
COCC=C(C)C=O + OO → COCC=C(C)C(=O)O + O	-85.6	-83.1	60.9
COCC=C(C)CN + Cl → COCCC(C)(Cl)CN	-19.3	-7.2	5.3
C#CC=C(C)O + O → C#CC(O)C(C)O	1.8	13.2	-9.7
C#CC=C(O)CCCl + O → C#CC=C(O)CCO + Cl	5.1	6.0	-4.4